Calculated electron affinities of radicals (gas phase, 298.15 K, ±3 kJ/mol)

| radical | anion | electron affinity (kJ/mol) |
| --- | --- | --- |
| C=CC1CCC([NH])CC1C#N | C=CC1CCC([NH-])CC1C#N | 125.5 |
| C=CC1CCC(N)C[C]1C#N | C=CC1CCC(N)C[C-]1C#N | 145.7 |
| C=CC1CCC([N]C(C)=O)CC1C1CC1 | C=CC1CCC([N-]C(C)=O)CC1C1CC1 | 267.6 |
| [CH2]C(=O)NC1CCC(C=C)C(C2CC2)C1 | C=CC1CCC(NC([CH2-])=O)CC1C1CC1 | 162.5 |
| [CH2]C(=O)OC1CCC(C=C)CC1C(C)=O | C=CC1CCC(OC([CH2-])=O)C(C(C)=O)C1 | 200.9 |
| C=CC1CCC(OC(C)=O)[C](C(C)=O)C1 | C=CC1CCC(OC(C)=O)[C-](C(C)=O)C1 | 195.9 |
| [CH2]C(=O)C1CC(C=C)CCC1OC(C)=O | C=CC1CCC(OC(C)=O)C(C([CH2-])=O)C1 | 206.0 |
| C=CC1CC[C](S(C)(=O)=O)C(C(N)=O)C1 | C=CC1CC[C-](S(C)(=O)=O)C(C(N)=O)C1 | 205.9 |
| [CH2]S(=O)(=O)C1CCC(C=C)CC1C(N)=O | C=CC1CCC(S([CH2-])(=O)=O)C(C(N)=O)C1 | 244.6 |
| C=CC1CCC(S(C)(=O)=O)[C](C(N)=O)C1 | C=CC1CCC(S(C)(=O)=O)[C-](C(N)=O)C1 | 206.0 |
| C=CC1CCC(S(C)(=O)=O)C(C([NH])=O)C1 | C=CC1CCC(S(C)(=O)=O)C(C([NH-])=O)C1 | 326.3 |